Deprotonation enthalpies (computed, gas phase, 298.15 K, machine-learned potential, ±0.6 kcal/mol)

CC(=O)Nc1cc(CO)cc(C2CC2)c1

ion formed,atom,deprotonation enthalpy (kcal/mol)
CC(=O)[N-]c1cc(CO)cc(C2CC2)c1,N,345.3
[CH2-]C(=O)Nc1cc(CO)cc(C2CC2)c1,C,364.6
CC(=O)Nc1cc(C[O-])cc(C2CC2)c1,O,365.3

CC(=O)Nc1cc(Cl)cc(C=O)c1

ion formed,atom,deprotonation enthalpy (kcal/mol)
CC(=O)[N-]c1cc(Cl)cc(C=O)c1,N,336.1
[CH2-]C(=O)Nc1cc(Cl)cc(C=O)c1,C,356.7

CC(=O)Nc1cc(N(C)C)cc([N+](=O)[O-])c1

ion formed,atom,deprotonation enthalpy (kcal/mol)
CC(=O)[N-]c1cc(N(C)C)cc([N+](=O)[O-])c1,N,340.1
[CH2-]C(=O)Nc1cc(N(C)C)cc([N+](=O)[O-])c1,C,359.7

CC(=O)Nc1cc(N)cc(-c2ccccc2)c1

ion formed,atom,deprotonation enthalpy (kcal/mol)
CC(=O)[N-]c1cc(N)cc(-c2ccccc2)c1,N,347.4
CC(=O)Nc1cc([NH-])cc(-c2ccccc2)c1,N,357.3
[CH2-]C(=O)Nc1cc(N)cc(-c2ccccc2)c1,C,366.2

CC(=O)Nc1cc(N)cc(C(F)(F)F)c1

ion formed,atom,deprotonation enthalpy (kcal/mol)
CC(=O)[N-]c1cc(N)cc(C(F)(F)F)c1,N,342.5
CC(=O)Nc1cc([NH-])cc(C(F)(F)F)c1,N,352.1
[CH2-]C(=O)Nc1cc(N)cc(C(F)(F)F)c1,C,361.8

CC(=O)Nc1cc(N)cc(C(N)=O)c1

ion formed,atom,deprotonation enthalpy (kcal/mol)
CC(=O)[N-]c1cc(N)cc(C(N)=O)c1,N,343.2
CC(=O)Nc1cc(N)cc(C([NH-])=O)c1,N,352.2
CC(=O)Nc1cc([NH-])cc(C(N)=O)c1,N,354.5
[CH2-]C(=O)Nc1cc(N)cc(C(N)=O)c1,C,362.3

CC(=O)Nc1cc(N)cc(N(C)C)c1

ion formed,atom,deprotonation enthalpy (kcal/mol)
CC(=O)[N-]c1cc(N)cc(N(C)C)c1,N,351.0
CC(=O)Nc1cc([NH-])cc(N(C)C)c1,N,360.7
[CH2-]C(=O)Nc1cc(N)cc(N(C)C)c1,C,369.1

CC(=O)Nc1cc(O)cc(C(C)C)c1

ion formed,atom,deprotonation enthalpy (kcal/mol)
CC(=O)Nc1cc([O-])cc(C(C)C)c1,O,342.4
CC(=O)[N-]c1cc(O)cc(C(C)C)c1,N,346.6
[CH2-]C(=O)Nc1cc(O)cc(C(C)C)c1,C,365.3

CC(=O)Nc1cc(S)cc(Br)c1

ion formed,atom,deprotonation enthalpy (kcal/mol)
CC(=O)Nc1cc([S-])cc(Br)c1,S,330.8
CC(=O)[N-]c1cc(S)cc(Br)c1,N,339.2
[CH2-]C(=O)Nc1cc(S)cc(Br)c1,C,359.3

CC(=O)Nc1cc(S)cc(CN)c1

ion formed,atom,deprotonation enthalpy (kcal/mol)
CC(=O)Nc1cc([S-])cc(CN)c1,S,333.3
CC(=O)[N-]c1cc(S)cc(CN)c1,N,343.3
[CH2-]C(=O)Nc1cc(S)cc(CN)c1,C,365.1
CC(=O)Nc1cc(S)cc(C[NH-])c1,N,384.1

CC(=O)Nc1cc([N+](=O)[O-])cc(C(C)(C)C)c1

ion formed,atom,deprotonation enthalpy (kcal/mol)
CC(=O)[N-]c1cc([N+](=O)[O-])cc(C(C)(C)C)c1,N,338.0
[CH2-]C(=O)Nc1cc([N+](=O)[O-])cc(C(C)(C)C)c1,C,358.0

CC(=O)Oc1cc(C#N)cc(S(C)(=O)=O)c1

ion formed,atom,deprotonation enthalpy (kcal/mol)
[CH2-]C(=O)Oc1cc(C#N)cc(S(C)(=O)=O)c1,C,344.7
[CH2-]S(=O)(=O)c1cc(C#N)cc(OC(C)=O)c1,C,352.6